## Reaction thermochemistry (calculated, gas phase, 298.15 K, machine-learned potential, ±0.04 eV)

reaction: type | heat of reaction (eV) | Gibbs energy of reaction (eV)
CC(C)OC(=O)COC(=O)CCl + hydrogen chloride, Cl -> CC(=O)OCC(=O)OC(C)C + chlorine, ClCl: reverse of the chlorination of a saturated carbon | 0.993 | 0.948
CC(=O)OCC(=O)O + 2-propanol, CC(C)O -> CC(=O)OCC(=O)OC(C)C + water, O: reverse of the hydrolysis of the C(=O)-O bond | -0.224 | -0.145
CC(C)OC=O + ethyl acetate, CCOC(C)=O -> CC(=O)OCC(=O)OC(C)C + methane, C: reverse of the exchange of groups with methane | -0.282 | -0.164
CC(=O)OCC(=O)OC(C)(C)Cl + hydrogen chloride, Cl -> CC(=O)OCC(=O)OC(C)C + chlorine, ClCl: reverse of the chlorination of a saturated carbon | 1.243 | 1.193
CC(=O)OCC(=O)O + CC(O)CC1CO1 -> CC(=O)OCC(=O)OC(C)CC1CO1 + water, O: reverse of the hydrolysis of the C(=O)-O bond | -0.172 | -0.079
ethane, CC + CC(CC1CO1)OC(=O)COC=O -> CC(=O)OCC(=O)OC(C)CC1CO1 + methane, C: reverse of the exchange of groups with methane | -0.449 | -0.437
CC(=O)OCC(=O)OC(C)CC1OC1Cl + hydrogen chloride, Cl -> CC(=O)OCC(=O)OC(C)CC1CO1 + chlorine, ClCl: reverse of the chlorination of a saturated carbon | 1.327 | 1.290
acetic acid, CC(=O)O + CC(CC1CO1)OC(=O)CO -> CC(=O)OCC(=O)OC(C)CC1CO1 + water, O: reverse of the hydrolysis of the C(=O)-O bond | -0.083 | 0.021
CC(=O)OCC(=O)OC(C)Cc1ccc(Cl)o1 + hydrogen chloride, Cl -> CC(=O)OCC(=O)OC(C)Cc1ccco1 + chlorine, ClCl: reverse of the chlorination of the aromatic ring | 1.163 | 1.130
acetic acid, CC(=O)O + CC(Cc1ccco1)OC(=O)CO -> CC(=O)OCC(=O)OC(C)Cc1ccco1 + water, O: reverse of the hydrolysis of the C(=O)-O bond | -0.072 | 0.035
CC(=O)OCC(=O)OC(C)Cc1occc1Cl + hydrogen chloride, Cl -> CC(=O)OCC(=O)OC(C)Cc1ccco1 + chlorine, ClCl: reverse of the chlorination of the aromatic ring | 1.214 | 1.156
CC(=O)OCC(=O)OC(C)C(Cl)c1ccco1 + hydrogen chloride, Cl -> CC(=O)OCC(=O)OC(C)Cc1ccco1 + chlorine, ClCl: reverse of the chlorination of a saturated carbon | 1.158 | 1.130
ethane, CC + CC(=O)OCC(C)OC(=O)CC(C)C -> CC(=O)OCC(C)OC(=O)CC(C)(C)C + methane, C: reverse of the exchange of groups with methane | -0.240 | -0.159
acetic acid, CC(=O)O + CC(CO)OC(=O)CC(C)(C)C -> CC(=O)OCC(C)OC(=O)CC(C)(C)C + water, O: reverse of the hydrolysis of the C(=O)-O bond | -0.182 | -0.085
CC(=O)OCC(CCl)OC(=O)CC(C)(C)C + hydrogen chloride, Cl -> CC(=O)OCC(C)OC(=O)CC(C)(C)C + chlorine, ClCl: reverse of the chlorination of a saturated carbon | 1.113 | 1.110
CC(=O)OCC(C)O + CC(C)(C)CC(=O)O -> CC(=O)OCC(C)OC(=O)CC(C)(C)C + water, O: reverse of the hydrolysis of the C(=O)-O bond | -0.204 | -0.057